## Reaction enthalpies from bond strengths (calculated, isolated molecules, 298.15 K, bond dissociation enthalpies in kcal/mol, ±0.5 kcal/mol)

CC1CC(CN)OC1=O + chlorine, ClCl → hydrogen chloride, Cl + CC1C(=O)OC(CN)C1Cl; broken H-C in CC1CC(CN)OC1=O 99.8, Cl-Cl in chlorine, ClCl 57.8; formed H-Cl in hydrogen chloride, Cl 103.0, C-Cl in CC1C(=O)OC(CN)C1Cl 84.7; ΔH 157.6 - 187.7 = -30.1 kcal/mol

CC(=O)CCCCCN + hydrogen bromide, Br → NCCBr + CCCC(C)=O; broken C-C in CC(=O)CCCCCN 90.0, Br-H in hydrogen bromide, Br 87.2; formed C-Br in NCCBr 72.3, C-H in CCCC(C)=O 101.4; ΔH 177.2 - 173.7 = 3.5 kcal/mol